Torsional profiles, calculated (gas phase, the rest relaxed at each angle, atoms numbered as in the SMILES, hydrogens last, ±0.4 kJ/mol)

FCC(F)F:

| F1-C2-C3-F4 angle (degrees) | torsional energy (kJ/mol) |
| --- | --- |
| 0 | 21.2 |
| 30 | 11.9 |
| 60 | 0.3 |
| 90 | 3.4 |
| 120 | 9.7 |
| 150 | 4.0 |
| 180 | 0.0 |
| 210 | 4.0 |
| 240 | 9.7 |
| 270 | 3.4 |
| 300 | 0.3 |
| 330 | 11.9 |

C=Cc1cccc(CC#N)c1:

| C1-C2-C3-C4 angle (degrees) | torsional energy (kJ/mol) |
| --- | --- |
| 0 | 0.0 |
| 30 | 1.1 |
| 60 | 8.3 |
| 90 | 14.4 |
| 120 | 7.8 |
| 150 | 0.8 |
| 180 | 0.0 |
| 210 | 0.8 |
| 240 | 7.8 |
| 270 | 14.4 |
| 300 | 8.3 |
| 330 | 1.1 |

N#Cc1ccc(/C=C/CCl)cc1:

| C5-C6-C7-C8 angle (degrees) | torsional energy (kJ/mol) |
| --- | --- |
| 0 | 0.0 |
| 30 | 0.8 |
| 60 | 8.2 |
| 90 | 14.8 |
| 120 | 8.1 |
| 150 | 0.8 |
| 180 | 0.0 |
| 210 | 0.8 |
| 240 | 8.1 |
| 270 | 14.8 |
| 300 | 8.2 |
| 330 | 0.8 |